A relaxed molecule, calculated positions (Å). Atoms in no particular order

atom x y z
O1 -2.96 -2.63 4.78
H2 2.20 -0.92 -1.26
C3 -3.07 -1.95 3.79
H4 -4.64 -2.30 2.41
H5 -4.35 -0.58 2.71
C6 -0.68 -1.75 3.49
H7 0.45 -0.65 -1.18
C8 0.42 -1.32 2.86
H9 0.83 1.43 0.12
C10 2.82 1.80 -4.17
H11 1.76 3.14 -5.46
H12 -0.63 -2.38 4.37
C13 1.60 0.67 0.04
H14 3.61 0.41 -2.74
C15 -4.39 -1.57 3.17
C16 0.47 2.28 -3.97
H17 1.39 -1.59 3.24
N18 -1.96 -1.47 3.10
H19 -0.41 2.80 -4.32
O20 1.57 -0.16 1.22
C21 2.73 0.94 -3.08
H22 2.58 1.14 0.06
C23 1.51 0.73 -2.43
C24 0.38 1.42 -2.89
H25 3.77 1.94 -4.67
C26 1.42 -0.15 -1.22
O27 -0.68 -0.09 1.15
H28 -5.15 -1.59 3.94
C29 0.35 -0.47 1.68
H30 -0.56 1.27 -2.39
H31 -2.06 -0.88 2.28
C32 1.69 2.47 -4.62

SMILES: CC(=O)N/C=C\C(=O)OCCc1ccccc1